**Isomers, calculated (gas phase, 298.15 K, ±0.016 eV)**

**C5H12N2O2S**

isomer	enthalpy above the lowest of these (eV)
CSCC[C@H](C)N[N+](=O)[O-]	3.425
NCS(=O)(=O)NCC1CC1	1.495
CN1CCN[C@H]1S(C)(=O)=O	1.249
NS(=O)(=O)C1CCNCC1	0.367
CS[C@H](N)C(=O)OCCN	0.351
N[C@H](CCO)C(=O)NCS	0.000

**C10H13N5O2**

isomer	enthalpy above the lowest of these (eV)
C[C@H]1Cc2ncnc(/C(N)=N\O)c2[C@H]1C(N)=O	0.490
C[C@H]1Cc2ncnc(/C(N)=N\O)c2[C@@H]1C(N)=O	0.427
C[C@H]1Cc2ncnc(/C(N)=N/O)c2[C@H]1C(N)=O	0.073
C[C@H]1Cc2ncnc(/C(N)=N/O)c2[C@@H]1C(N)=O	0.000